# Conformers, calculated (isolated molecules, atoms numbered as in the SMILES, hydrogens last, ±0.1 kcal/mol)

## CP(C)[C@@H]1CC[C@H]([S@@](C)=O)C1

| conformer | shape | energy above the lowest (kcal/mol) |
| --- | --- | --- |
| 1 | C1-P2-C4-C5 -74°; C6-C7-S8-C9 -178° | 0.00 |
| 2 | C1-P2-C4-C5 43°; C6-C7-S8-C9 176° | 0.13 |
| 3 | C1-P2-C4-C5 66°; C6-C7-S8-C9 177° | 0.39 |
| 4 | C1-P2-C4-C5 -72°; C6-C7-S8-C9 70° | 0.46 |
| 5 | C1-P2-C4-C5 -174°; C6-C7-S8-C9 -53° | 0.92 |

## CC(=O)C/C=C/C(=O)OCOc1ccccc1

| conformer | shape | energy above the lowest (kcal/mol) |
| --- | --- | --- |
| 1 | C1-C2-C4-C5 162°; C2-C4-C5-C6 -136°; C5-C6-C7-O8 179°; C6-C7-O9-C10 -175°; C7-O9-C10-O11 80° | 0.00 |
| 2 | C1-C2-C4-C5 46°; C2-C4-C5-C6 114°; C5-C6-C7-O8 -1°; C6-C7-O9-C10 -175°; C7-O9-C10-O11 83° | 0.10 |
| 3 | C1-C2-C4-C5 -174°; C2-C4-C5-C6 128°; C5-C6-C7-O8 -4°; C6-C7-O9-C10 -176°; C7-O9-C10-O11 82° | 0.17 |
| 4 | C1-C2-C4-C5 -177°; C2-C4-C5-C6 -122°; C5-C6-C7-O8 6°; C6-C7-O9-C10 179°; C7-O9-C10-O11 -175° | 0.78 |

## C=Cc1ccc2c(S(=O)(=O)N(C)c3cc(CN)c[nH]3)cccc2c1

| conformer | shape | energy above the lowest (kcal/mol) |
| --- | --- | --- |
| 1 | C1-C2-C3-C4 -3°; C6-C7-S8-O9 -172°; C7-S8-N11-C12 67°; S8-N11-C13-C14 116°; C14-C15-C16-N17 54° | 0.00 |
| 2 | C1-C2-C3-C4 -1°; C6-C7-S8-O9 -180°; C7-S8-N11-C12 166°; S8-N11-C13-C14 120°; C14-C15-C16-N17 -65° | 2.42 |
| 3 | C1-C2-C3-C4 -3°; C6-C7-S8-O9 180°; C7-S8-N11-C12 166°; S8-N11-C13-C14 122°; C14-C15-C16-N17 70° | 2.70 |
| 4 | C1-C2-C3-C4 -160°; C6-C7-S8-O9 -49°; C7-S8-N11-C12 -164°; S8-N11-C13-C14 -122°; C14-C15-C16-N17 157° | 3.46 |
| 5 | C1-C2-C3-C4 161°; C6-C7-S8-O9 -180°; C7-S8-N11-C12 162°; S8-N11-C13-C14 123°; C14-C15-C16-N17 160° | 3.56 |

## O=C(Cc1ccccc1)[C@@H](O)[C@@H]1CO1

| conformer | shape | energy above the lowest (kcal/mol) |
| --- | --- | --- |
| 1 | O1-C2-C3-C4 107°; C2-C3-C4-C5 -76°; O1-C2-C10-O11 -4°; C2-C10-O11-H23 2°; C2-C10-C12-C13 147°; hydrogen bond O11-H···O1 1.98 Å | 0.00 |
| 2 | O1-C2-C3-C4 108°; C2-C3-C4-C5 107°; O1-C2-C10-O11 -4°; C2-C10-O11-H23 2°; C2-C10-C12-C13 147°; hydrogen bond O11-H···O1 1.98 Å | 0.00 |
| 3 | O1-C2-C3-C4 105°; C2-C3-C4-C5 -61°; O1-C2-C10-O11 171°; C2-C10-O11-H23 159°; C2-C10-C12-C13 -88°; hydrogen bond O11-H···O14 2.14 Å | 0.54 |
| 4 | O1-C2-C3-C4 16°; C2-C3-C4-C5 101°; O1-C2-C10-O11 -1°; C2-C10-O11-H23 -1°; C2-C10-C12-C13 146°; hydrogen bond O11-H···O1 1.97 Å | 1.90 |

## O=C(Cc1ccccc1)[C@@H](O)[C@H]1CO1

| conformer | shape | energy above the lowest (kcal/mol) |
| --- | --- | --- |
| 1 | O1-C2-C3-C4 127°; C2-C3-C4-C5 -58°; O1-C2-C10-O11 5°; C2-C10-O11-H23 -2°; C2-C10-C12-C13 -123°; hydrogen bond O11-H···O1 1.96 Å | 0.00 |
| 2 | O1-C2-C3-C4 109°; C2-C3-C4-C5 -59°; O1-C2-C10-O11 175°; C2-C10-O11-H23 83°; C2-C10-C12-C13 -161°; hydrogen bond O11-H···O14 2.18 Å | 0.35 |
| 3 | O1-C2-C3-C4 124°; C2-C3-C4-C5 104°; O1-C2-C10-O11 -9°; C2-C10-O11-H23 10°; C2-C10-C12-C13 -22°; hydrogen bond O11-H···O1 1.98 Å | 0.49 |
| 4 | O1-C2-C3-C4 -53°; C2-C3-C4-C5 69°; O1-C2-C10-O11 -10°; C2-C10-O11-H23 11°; C2-C10-C12-C13 -21°; hydrogen bond O11-H···O1 1.99 Å | 1.02 |

## C#CCOC(=O)[C@@H](O)S

| conformer | shape | energy above the lowest (kcal/mol) |
| --- | --- | --- |
| 1 | C2-C3-O4-C5 179°; C3-O4-C5-O6 -3°; O4-C5-C7-O8 150°; C5-C7-O8-H14 32°; C5-C7-S9-H15 -56°; hydrogen bond O8-H···O6 2.21 Å | 0.00 |
| 2 | C2-C3-O4-C5 -82°; C3-O4-C5-O6 -6°; O4-C5-C7-O8 163°; C5-C7-O8-H14 26°; C5-C7-S9-H15 56°; hydrogen bond O8-H···O6 2.14 Å | 0.64 |
| 3 | C2-C3-O4-C5 82°; C3-O4-C5-O6 0°; O4-C5-C7-O8 167°; C5-C7-O8-H14 21°; C5-C7-S9-H15 65°; hydrogen bond O8-H···O6 2.11 Å | 0.82 |
| 4 | C2-C3-O4-C5 -179°; C3-O4-C5-O6 -1°; O4-C5-C7-O8 160°; C5-C7-O8-H14 34°; C5-C7-S9-H15 -178° | 0.85 |